# Computed reaction enthalpies from bond strengths (isolated molecules, 298.15 K, bond dissociation enthalpies in kJ/mol, ±2 kJ/mol)

NCc1cc(CO)no1 + ammonia, N -> NCc1cc(CN)on1 + water, O
Broken: C-O in NCc1cc(CO)no1 351.3, N-H in ammonia, N 448.6
Formed: C-N in NCc1cc(CN)on1 319.4, O-H in water, O 496.4
ΔH = 799.9 - 815.8 = -15.9 kJ/mol